## Electron affinities of radicals (calculated, isolated molecules, 298.15 K, ±3 kJ/mol)

| radical | anion | electron affinity (kJ/mol) |
| --- | --- | --- |
| c1cc2c(cn1)C1[N]CCC(Sc3cc[nH]n3)C1CCC2 | c1cc2c(cn1)C1[N-]CCC(Sc3cc[nH]n3)C1CCC2 | 132.8 |
| c1cc2c(cc1OC1CCCCCS1)[N]CC2 | c1cc2c(cc1OC1CCCCCS1)[N-]CC2 | 145.8 |
| C1=CC(SC2CCNC3c4cnccc4CCCC23)=N[N]1 | c1cc2c(cn1)C1NCCC(Sc3cc[n-]n3)C1CCC2 | 310.7 |